# Bond dissociation enthalpies (calculated, isolated molecules, 298.15 K, some bonds left out, from a machine-learned potential, ±2 kJ/mol)

## O=[N+]([O-])c1nncs1

bond,radicals formed,bond dissociation enthalpy (kJ/mol)
C-N,O=[N+][O-] + [c]1nncs1,267.0
C-H,O=[N+]([O-])c1nn[c]s1 + [H],478.6

## O=[N+]([O-])c1nnn[nH]1

bond,radicals formed,bond dissociation enthalpy (kJ/mol)
C-N,O=[N+][O-] + [c]1nnn[nH]1,288.6
N-H,O=[N+]([O-])C1=NN=N[N]1 + [H],480.1

## O=[N+]([O-])c1nsc(F)n1

bond,radicals formed,bond dissociation enthalpy (kJ/mol)
C-N,O=[N+][O-] + Fc1n[c]ns1,266.7
C-F,O=[N+]([O-])c1n[c]sn1 + [F],518.3

## O=[N+]([O-])c1nscc1O

bond,radicals formed,bond dissociation enthalpy (kJ/mol)
O-H,[O]c1csnc1[N+](=O)[O-] + [H],397.5
C-O,O=[N+]([O-])c1[c]csn1 + [OH],491.5
C-H,O=[N+]([O-])c1ns[c]c1O + [H],498.2

## OB(O)C1(Cl)CCC1

bond,radicals formed,bond dissociation enthalpy (kJ/mol)
C-Cl,OB(O)[C]1CCC1 + [Cl],340.7
C-H,OB(O)C1(Cl)[CH]CC1 + [H],415.7
C-B,O[B]O + Cl[C]1CCC1,424.6
C-H,OB(O)C1(Cl)C[CH]C1 + [H],428.6
O-H,[O]B(O)C1(Cl)CCC1 + [H],483.1
B-O,[OH] + O[B]C1(Cl)CCC1,623.9

## OB(O)C1CCCCN1

bond,radicals formed,bond dissociation enthalpy (kJ/mol)
C-H,OB(O)[C]1CCCCN1 + [H],340.5
N-H,OB(O)C1CCCC[N]1 + [H],390.7
C-H,OB(O)C1CCC[CH]N1 + [H],393.1
C-B,O[B]O + [CH]1CCCCN1,398.2
C-H,OB(O)C1C[CH]CCN1 + [H],413.3
C-H,OB(O)C1[CH]CCCN1 + [H],414.5
C-H,OB(O)C1CC[CH]CN1 + [H],415.5
O-H,[O]B(O)C1CCCCN1 + [H],479.3
B-O,[OH] + O[B]C1CCCCN1,631.2

## OB(O)C1CCCCO1

bond,radicals formed,bond dissociation enthalpy (kJ/mol)
C-B,O[B]O + [CH]1CCCCO1,395.2
C-H,OB(O)C1CCC[CH]O1 + [H],398.0
C-H,OB(O)C1[CH]CCCO1 + [H],404.3
C-H,OB(O)C1C[CH]CCO1 + [H],409.1
C-H,OB(O)C1CC[CH]CO1 + [H],410.1
O-H,[O]B(O)C1CCCCO1 + [H],472.0
B-O,[OH] + O[B]C1CCCCO1,616.9